Electron affinities of radicals (computed, gas phase, 298.15 K, ±0.4 kcal/mol):

radical: anion; electron affinity (kcal/mol)
N#C[CH]OCCO: N#C[CH-]OCCO; 33.6
N#C[CH]OCC(F)(F)F: N#C[CH-]OCC(F)(F)F; 38.7
N#C[CH]OCC#N: N#C[CH-]OCC#N; 42.2
N#C[CH]COCC1CO1: N#C[CH-]COCC1CO1; 45.8
N#C[CH]COCc1ccc(C(F)(F)F)cc1: N#C[CH-]COCc1ccc(C(F)(F)F)cc1; 51.2
FCOC[S]: FCOC[S-]; 57.3
N#CCOCC[O]: N#CCOCC[O-]; 59.2